Bond lengths and angles, computed (isolated molecules, atoms numbered as in the SMILES, hydrogens last)

**CC(=O)C/C=C\c1cccc(CN)c1**

bond,length (Å)
C1-C2,1.505
C2=O3,1.213
C2-C4,1.520
C4-C5,1.504
C5=C6,1.342
C6-C7,1.470
C7:C8,1.398
C8:C9,1.389
C9:C10,1.390
C10:C11,1.395
C11-C12,1.517
C12-N13,1.453
C11:C14,1.391
C14:C7,1.399

angle,value (degrees)
C1-C2-O3,121.7
C1-C2-C4,116.9
O3-C2-C4,121.4
C2-C4-C5,112.8
C4-C5-C6,126.5
C5-C6-C7,128.1
C6-C7-C8,118.9
C6-C7-C14,122.5
C8-C7-C14,118.6
C7-C8-C9,120.4
C8-C9-C10,120.2
C9-C10-C11,120.5
C10-C11-C12,120.1
C10-C11-C14,118.8

**CC/C(CC(C)=O)=N/O**

bond,length (Å)
C1-C2,1.519
C2-C3,1.500
C3-C4,1.506
C4-C5,1.525
C5-C6,1.502
C5=O7,1.211
C3=N8,1.278
N8-O9,1.411

angle,value (degrees)
C1-C2-C3,115.1
C2-C3-C4,117.2
C2-C3-N8,118.1
C4-C3-N8,124.7
C3-C4-C5,108.4
C4-C5-C6,116.6
C4-C5-O7,120.6
C6-C5-O7,122.7
C3-N8-O9,112.0

**CC/C(CC(C)=O)=N\O**

bond,length (Å)
C1-C2,1.530
C2-C3,1.499
C3-C4,1.504
C4-C5,1.522
C5-C6,1.504
C5=O7,1.211
C3=N8,1.280
N8-O9,1.408

angle,value (degrees)
C1-C2-C3,110.7
C2-C3-C4,118.9
C2-C3-N8,125.4
C4-C3-N8,115.7
C3-C4-C5,109.1
C4-C5-C6,116.1
C4-C5-O7,121.1
C6-C5-O7,122.8
C3-N8-O9,111.3